Calculated bond dissociation enthalpies of CC1(C)OCCO1 (gas phase, 298.15 K, ±1.8 kJ/mol)

bond: radicals formed | bond dissociation enthalpy (kJ/mol)
C-H: [CH2]C1(C)OCCO1 + [H] | 435.4
C-H: CC1(C)O[CH]CO1 + [H] | 396.2
C-C: [CH3] + C[C]1OCCO1 | 362.7